Proton affinities, calculated (isolated molecules, 298.15 K, from a machine-learned potential, ±1.8 kJ/mol)

**OCCNCCO**

ion formed: atom | proton affinity (kJ/mol)
- OCC[NH2+]CCO: N | 970.6

**NC(=O)CC(N)=S**

- NC(=O)CC(N)=[SH+]: S | 898.7
- NC(=[OH+])CC(N)=S: O | 893.2

**CC1CCN(F)C1**

- CC1CC[NH+](F)C1: N | 878.2

**Fc1nnn(C(F)F)n1**

- Fc1nn(C(F)F)n[nH+]1: N | 780.0
- Fc1n[nH+]n(C(F)F)n1: N | 733.2
- Fc1nnn(C(F)F)[nH+]1: N | 726.9

**CC(Br)C=O**

- CC(Br)C=[OH+]: O | 773.3